Computed reaction energies (isolated molecules, 298.15 K, machine-learned potential, ±3 kJ/mol)

| reaction | type | reaction enthalpy (kJ/mol) |
| --- | --- | --- |
| CN(C)CNC(=O)CCO = C=CC(=O)NCN(C)C + O | loss of water | 44.5 |
| CN(C)CNC(=O)CCO + O = CN(C)CN + O=C(O)CCO | hydrolysis of the C(=O)-N bond | 25.8 |
| CN(C)CNC(=O)CCO + C = CC(=O)NCN(C)C + CCO | exchange of groups with methane | 21.6 |
| CN(C)CNC(=O)CCO = CN(C)CNC(=O)CC=O + [H][H] | loss of hydrogen from the alcohol | 80.0 |